**Deprotonation enthalpies of C=C(Br)C=CNC(C)=O (calculated, gas phase, 298.15 K, machine-learned potential, ±2 kJ/mol)**

{"ion_formed": "C=C(Br)C=C[N-]C(C)=O", "atom": "N", "deprotonation_enthalpy_kj_per_mol": 1433}
{"ion_formed": "C=C(Br)C=CNC([CH2-])=O", "atom": "C", "deprotonation_enthalpy_kj_per_mol": 1506}